## Geometry, calculated (isolated molecules, Å, at the energy minimum)

22
C7H13OP
H 0.550 1.880 -2.349
H 0.135 0.386 2.112
C -1.548 -0.350 1.536
C -1.303 -1.514 0.610
H -0.915 2.049 -1.362
H 2.972 2.305 -0.212
H 3.251 0.608 0.182
H -2.862 -2.667 1.454
C -2.076 -2.608 0.714
H -2.477 -0.531 2.076
H 0.418 3.191 -1.157
C 0.619 -0.550 -0.776
H 1.278 -0.796 -1.606
P 0.886 1.090 -0.047
H -0.228 -2.423 -0.997
C -0.263 -1.503 -0.421
H -1.677 0.571 0.957
H 2.873 1.076 -1.489
H -1.934 -3.462 0.066
O -0.535 -0.186 2.509
C 0.169 2.150 -1.364
C 2.666 1.284 -0.438

Structure: C=C(/C=C\P(C)C)CO